**Geometry (computed, isolated molecules, Å, at the energy minimum)**

16
C4H8FNO2
O 1.138 -0.290 -2.067
O -0.679 0.883 -2.145
C -0.264 -1.480 0.136
H -0.992 1.910 0.267
H 2.120 -0.159 0.162
H -1.261 0.698 1.528
C 1.294 0.389 0.607
C -0.018 0.010 -0.050
H 0.575 -2.062 -0.237
C -1.168 0.855 0.454
F 1.537 1.740 0.447
H -1.167 -1.781 -0.393
H 1.227 0.178 1.674
N 0.162 0.232 -1.551
H -2.099 0.566 -0.025
H -0.404 -1.689 1.195

Structure: CC(C)(CF)[N+](=O)[O-]